Bond strengths (computed, isolated molecules, 298.15 K, ±0.5 kcal/mol):

**CC#CC(O)C=CCF**

bond: radicals formed; bond dissociation enthalpy (kcal/mol)
C-C: [CH3] (methyl radical) + [C]#CC(O)C=CCF; 125.8
C-H: CC#CC(O)[C]=CCF + [H] (hydrogen atom); 111.0
C-H: CC#CC(O)C=[C]CF + [H] (hydrogen atom); 110.6
O-H: CC#CC([O])C=CCF + [H] (hydrogen atom); 107.3
C-C: [C]#CC + O[CH]C=CCF; 103.6
C-C: [CH]=CC(O)C#CC + [CH2]F; 102.9
C-F: [CH2]C=CC(O)C#CC + [F] (fluorine atom); 97.4
C-H: [CH2]C#CC(O)C=CCF + [H] (hydrogen atom); 91.3
C-C: CC#C[CH]O + [CH]=CCF; 86.0
C-H: CC#CC(O)C=C[CH]F + [H] (hydrogen atom); 84.4
C-H: CC#C[C](O)C=CCF + [H] (hydrogen atom); 72.5
C-O: CC#C[CH]C=CCF + [OH] (hydroxyl radical); 71.4

**CC#CC(O)C=Cc1ccc(OC)cc1**

C-C: [CH3] (methyl radical) + [C]#CC(O)C=Cc1ccc(OC)cc1; 125.7
C-C: [CH]=CC(O)C#CC + COc1cc[c]cc1; 118.5
C-H: CC#CC(O)C=Cc1c[c]c(OC)cc1 + [H] (hydrogen atom); 112.5
C-H: CC#CC(O)C=Cc1[c]cc(OC)cc1 + [H] (hydrogen atom); 112.1
C-H: CC#CC(O)[C]=Cc1ccc(OC)cc1 + [H] (hydrogen atom); 110.2
O-H: CC#CC([O])C=Cc1ccc(OC)cc1 + [H] (hydrogen atom); 107.9
C-H: CC#CC(O)C=[C]c1ccc(OC)cc1 + [H] (hydrogen atom); 104.9
C-O: CC#CC(O)C=Cc1cc[c]cc1 + C[O] (methoxy radical); 102.2
C-C: [C]#CC + COc1ccc(C=C[CH]O)cc1; 100.1
C-H: [CH2]Oc1ccc(C=CC(O)C#CC)cc1 + [H] (hydrogen atom); 97.6
C-H: [CH2]C#CC(O)C=Cc1ccc(OC)cc1 + [H] (hydrogen atom); 91.1
C-C: CC#C[CH]O + [CH]=Cc1ccc(OC)cc1; 85.7
C-H: CC#C[C](O)C=Cc1ccc(OC)cc1 + [H] (hydrogen atom); 69.1
C-O: CC#C[CH]C=Cc1ccc(OC)cc1 + [OH] (hydroxyl radical); 68.0
C-O: CC#CC(O)C=Cc1ccc([O])cc1 + [CH3] (methyl radical); 61.7

**CC#CC=CC(O)CF**

C-C: [C]#CC + [CH]=CC(O)CF; 139.1
C-C: [CH3] (methyl radical) + [C]#CC=CC(O)CF; 123.9
C-F: [CH2]C(O)C=CC#CC + [F] (fluorine atom); 114.3
C-H: CC#CC=[C]C(O)CF + [H] (hydrogen atom); 112.8
O-H: CC#CC=CC([O])CF + [H] (hydrogen atom); 109.8
C-H: CC#CC=CC(O)[CH]F + [H] (hydrogen atom); 102.1
C-H: CC#C[C]=CC(O)CF + [H] (hydrogen atom); 102.0
C-C: [CH]=CC#CC + O[CH]CF; 100.2
C-H: [CH2]C#CC=CC(O)CF + [H] (hydrogen atom); 88.2
C-O: CC#CC=C[CH]CF + [OH] (hydroxyl radical); 80.0
C-H: CC#CC=C[C](O)CF + [H] (hydrogen atom); 77.1
C-C: CC#CC=C[CH]O + [CH2]F; 71.2

**CC#CC=CC(O)S**

C-C: [C]#CC + [CH]=CC(O)S; 138.9
C-C: [CH3] (methyl radical) + [C]#CC=CC(O)S; 123.2
C-H: CC#CC=[C]C(O)S + [H] (hydrogen atom); 111.6
O-H: CC#CC=CC([O])S + [H] (hydrogen atom); 103.9
C-H: CC#C[C]=CC(O)S + [H] (hydrogen atom); 101.2
C-C: [CH]=CC#CC + O[CH]S; 97.2
C-H: [CH2]C#CC=CC(O)S + [H] (hydrogen atom); 88.0
S-H: CC#CC=CC(O)[S] + [H] (hydrogen atom); 87.4
C-H: CC#CC=C[C](O)S + [H] (hydrogen atom); 76.2
C-O: CC#CC=C[CH]S + [OH] (hydroxyl radical); 74.9
C-S: CC#CC=C[CH]O + [SH] (sulfanyl radical); 54.0

**CC#CC=CC(O)c1ccc(C)cc1**

C-C: [C]#CC + [CH]=CC(O)c1ccc(C)cc1; 138.7
C-C: [CH3] (methyl radical) + [C]#CC=CC(O)c1ccc(C)cc1; 122.3
C-H: CC#CC=CC(O)c1[c]cc(C)cc1 + [H] (hydrogen atom); 113.0
C-H: CC#CC=CC(O)c1c[c]c(C)cc1 + [H] (hydrogen atom); 112.3
C-H: CC#CC=[C]C(O)c1ccc(C)cc1 + [H] (hydrogen atom); 111.4
O-H: CC#CC=CC([O])c1ccc(C)cc1 + [H] (hydrogen atom); 106.9
C-C: CC#CC=CC(O)c1cc[c]cc1 + [CH3] (methyl radical); 103.2
C-H: CC#C[C]=CC(O)c1ccc(C)cc1 + [H] (hydrogen atom); 101.2
C-H: [CH2]c1ccc(C(O)C=CC#CC)cc1 + [H] (hydrogen atom); 89.2
C-C: [CH]=CC#CC + Cc1ccc([CH]O)cc1; 88.3
C-H: [CH2]C#CC=CC(O)c1ccc(C)cc1 + [H] (hydrogen atom); 87.7
C-C: CC#CC=C[CH]O + Cc1cc[c]cc1; 81.1
C-O: CC#CC=C[CH]c1ccc(C)cc1 + [OH] (hydroxyl radical); 73.4
C-H: CC#CC=C[C](O)c1ccc(C)cc1 + [H] (hydrogen atom); 71.4

**CC(=O)C(O)C=CC1CCC1**

C-H: CC(=O)C(O)[C]=CC1CCC1 + [H] (hydrogen atom); 110.2
C-H: CC(=O)C(O)C=[C]C1CCC1 + [H] (hydrogen atom); 108.6
O-H: CC(=O)C([O])C=CC1CCC1 + [H] (hydrogen atom); 107.1
C-C: [CH]=CC(O)C(C)=O + [CH]1CCC1; 103.1
C-H: CC(=O)C(O)C=CC1[CH]CC1 + [H] (hydrogen atom); 100.7
C-H: CC(=O)C(O)C=CC1C[CH]C1 + [H] (hydrogen atom); 100.4
C-H: [CH2]C(=O)C(O)C=CC1CCC1 + [H] (hydrogen atom); 96.1
C-C: [CH3] (methyl radical) + O=[C]C(O)C=CC1CCC1; 87.9
C-H: CC(=O)C(O)C=C[C]1CCC1 + [H] (hydrogen atom); 84.5
C-C: CC(=O)[CH]O + [CH]=CC1CCC1; 83.0
C-O: CC(=O)[CH]C=CC1CCC1 + [OH] (hydroxyl radical); 77.4
C-H: CC(=O)[C](O)C=CC1CCC1 + [H] (hydrogen atom); 69.6
C-C: C[C]=O (acetyl radical) + O[CH]C=CC1CCC1; 66.4

**CC(=O)C(O)C=CC=O**

C-H: CC(=O)C(O)[C]=CC=O + [H] (hydrogen atom); 110.4
C-H: CC(=O)C(O)C=[C]C=O + [H] (hydrogen atom); 109.6
O-H: CC(=O)C([O])C=CC=O + [H] (hydrogen atom); 107.7
C-C: [CH]=CC(O)C(C)=O + [CH]=O (formyl radical); 97.4
C-H: [CH2]C(=O)C(O)C=CC=O + [H] (hydrogen atom); 96.4
C-H: CC(=O)C(O)C=C[C]=O + [H] (hydrogen atom); 91.0
C-C: [CH3] (methyl radical) + O=[C]C(O)C=CC=O; 88.2
C-C: CC(=O)[CH]O + [CH]=CC=O; 83.3
C-O: CC(=O)[CH]C=CC=O + [OH] (hydroxyl radical); 76.1
C-H: CC(=O)[C](O)C=CC=O + [H] (hydrogen atom); 66.8
C-C: C[C]=O (acetyl radical) + O=CC=C[CH]O; 53.5

**CC(=O)C=CC(O)C1CO1**

C-H: CC(=O)[C]=CC(O)C1CO1 + [H] (hydrogen atom); 112.7
O-H: CC(=O)C=CC([O])C1CO1 + [H] (hydrogen atom); 110.5
C-H: CC(=O)C=[C]C(O)C1CO1 + [H] (hydrogen atom); 109.1
C-H: CC(=O)C=CC(O)C1[CH]O1 + [H] (hydrogen atom); 104.9
C-H: CC(=O)C=CC(O)[C]1CO1 + [H] (hydrogen atom); 104.4
C-C: C[C]=O (acetyl radical) + [CH]=CC(O)C1CO1; 97.2
C-H: [CH2]C(=O)C=CC(O)C1CO1 + [H] (hydrogen atom); 95.7
C-C: [CH]=CC(C)=O + O[CH]C1CO1; 94.9
C-C: [CH3] (methyl radical) + O=[C]C=CC(O)C1CO1; 85.4
C-O: CC(=O)C=C[CH]C1CO1 + [OH] (hydroxyl radical); 79.3
C-C: CC(=O)C=C[CH]O + [CH]1CO1; 75.2
C-H: CC(=O)C=C[C](O)C1CO1 + [H] (hydrogen atom); 73.3